Heats of reaction (calculated, isolated molecules, 298.15 K, ±2 to 5 kJ/mol)

reaction: type, heat of reaction (kJ/mol)
Oc1nc[nH]n1 + ClCl → Oc1n[nH]c(Cl)n1 + Cl: chlorination of the aromatic ring, -109.6
Oc1nc[nH]n1 + O[N+](=O)[O-] → O=[N+]([O-])c1nc(O)n[nH]1 + O: nitration of the aromatic ring with nitric acid, -92.0
O=C(O)c1cccc(C(=O)CO)c1 + ClCl → O=C(O)c1cccc(C(=O)C(O)Cl)c1 + Cl: chlorination of a saturated carbon, -128.9
O=C(O)c1cccc(C(=O)CO)c1 + CO → COC(O)(CO)c1cccc(C(=O)O)c1: addition of methanol to the carbonyl group, -39.8
O=C(O)c1cccc(C(=O)CO)c1 → O=C(CO)c1ccccc1 + O=C=O: loss of carbon dioxide, -18.8
O=C(O)c1cccc(C(=O)CO)c1 + NO → O=C(O)c1cccc(C(CO)=NO)c1 + O: oxime formation, -30.8
CS(=O)(=O)OCC(=O)OCC1CC1 + [H][H] → CCCCOC(=O)COS(C)(=O)=O: opening of the three-membered ring with hydrogen, -150.7
CS(=O)(=O)OCC(=O)OCC1CC1 + N → NCC(=O)OCC1CC1 + CS(=O)(=O)O: exchange of methylsulfonyloxy for amino, -3.7
CS(=O)(=O)OCC(=O)OCC1CC1 + O → CS(=O)(=O)OCC(=O)O + OCC1CC1: hydrolysis of the C(=O)-O bond, 21.4
CS(=O)(=O)OCC(=O)OCC1CC1 + C → CC(=O)OCC1CC1 + COS(C)(=O)=O: exchange of groups with methane, 10.9
CC(C)n1ncc(O)c1OC(=O)n1cnc(O)n1 + ClCl → CC(CCl)n1ncc(O)c1OC(=O)n1cnc(O)n1 + Cl: chlorination of a saturated carbon, -122.3
CC(C)n1ncc(O)c1OC(=O)n1cnc(O)n1 + O[N+](=O)[O-] → CC(C)n1nc([N+](=O)[O-])c(O)c1OC(=O)n1cnc(O)n1 + O: nitration of the aromatic ring with nitric acid, -120.1
CC(C)n1ncc(O)c1OC(=O)n1cnc(O)n1 + O[N+](=O)[O-] → CC(C)n1ncc(O)c1OC(=O)n1nc(O)nc1[N+](=O)[O-] + O: nitration of the aromatic ring with nitric acid, -54.3
CC(C)n1ncc(O)c1OC(=O)n1cnc(O)n1 + ClCl → CC(C)n1nc(Cl)c(O)c1OC(=O)n1cnc(O)n1 + Cl: chlorination of the aromatic ring, -110.4
CS(=O)(=O)C1CCCC(F)N1 + ClCl → CS(=O)(=O)C1CCCC(F)(Cl)N1 + Cl: chlorination of a saturated carbon, -127.9
CS(=O)(=O)C1CCCC(F)N1 + ClCl → CS(=O)(=O)C1CC(Cl)CC(F)N1 + Cl: chlorination of a saturated carbon, -117.6
COCN(C=O)Cc1ccco1 + C → COCN(C)C=O + Cc1ccco1: exchange of groups with methane, 10.7
COCN(C=O)Cc1ccco1 + O → COCNCc1ccco1 + O=CO: hydrolysis of the C(=O)-N bond, 32.6
COCN(C=O)Cc1ccco1 + ClCl → COCN(C=O)Cc1occc1Cl + Cl: chlorination of the aromatic ring, -107.8
COCN(C=O)Cc1ccco1 + ClCl → O=CN(COCCl)Cc1ccco1 + Cl: chlorination of a saturated carbon, -132.5
C=CC=CC(=O)B(O)O + O → C=CCC(O)C(=O)B(O)O: addition of water to the C=C bond, -21.5
C=CC=CC(=O)B(O)O + NO → C=CC=CC(=NO)B(O)O + O: oxime formation, -71.6
C=CC=CC(=O)B(O)O + CN → C=CC=CC(=NC)B(O)O + O: imine formation with methylamine, -23.7
C=CC=CC(=O)B(O)O + [H][H] → C=CC=CC(O)B(O)O: hydrogenation of the C=O bond, -64.3
NCNC(=O)OCBr + ClCl → NC(Cl)NC(=O)OCBr + Cl: chlorination of a saturated carbon, -120.2
NCNC(=O)OCBr + O → NCN + O=C(O)OCBr: hydrolysis of the C(=O)-N bond, 44.7
NCNC(=O)OCBr + ClCl → NCNC(=O)OC(Cl)Br + Cl: chlorination of a saturated carbon, -104.4
NCNC(=O)OCBr + N → NCNC(=O)OCN + Br: exchange of bromine for amino, -6.4
CS(=O)(=O)CC(O)C#N + C → CC#N + CS(=O)(=O)CCO: exchange of groups with methane, -4.2
CS(=O)(=O)CC(O)C#N → CS(=O)(=O)CC(=O)C#N + [H][H]: loss of hydrogen from the alcohol, 103.7
CS(=O)(=O)CC(O)C#N + ClCl → N#CC(O)CS(=O)(=O)CCl + Cl: chlorination of a saturated carbon, -94.3
CS(=O)(=O)CC(O)C#N → CS(=O)(=O)C=CC#N + O: loss of water, 51.9
NC(=O)c1cccc(CCl)c1 + ClCl → NC(=O)c1ccc(Cl)c(CCl)c1 + Cl: chlorination of the aromatic ring, -120.8
NC(=O)c1cccc(CCl)c1 + ClCl → NC(=O)c1cccc(CCl)c1Cl + Cl: chlorination of the aromatic ring, -109.1
NC(=O)c1cccc(CCl)c1 + C → CCl + Cc1cccc(C(N)=O)c1: exchange of groups with methane, 12.0
NC(=O)c1cccc(CCl)c1 + O[N+](=O)[O-] → NC(=O)c1cc(CCl)cc([N+](=O)[O-])c1 + O: nitration of the aromatic ring with nitric acid, -122.3
COc1cccc(C(=O)OCCl)c1 + O → COc1cccc(C(=O)O)c1 + OCCl: hydrolysis of the C(=O)-O bond, 3.0
COc1cccc(C(=O)OCCl)c1 + ClCl → COc1cccc(C(=O)OC(Cl)Cl)c1 + Cl: chlorination of a saturated carbon, -106.6
COc1cccc(C(=O)OCCl)c1 + ClCl → COc1ccc(Cl)c(C(=O)OCCl)c1 + Cl: chlorination of the aromatic ring, -98.8
COc1cccc(C(=O)OCCl)c1 + O → COc1cccc(C(=O)OCO)c1 + Cl: exchange of chlorine for hydroxyl, -11.2
C1CCC23CCCC2NCOCCC3C1 + ClCl → ClC1CCCC2CCOCNC3CCCC123 + Cl: chlorination of a saturated carbon, -123.9
C1CCC23CCCC2NCOCCC3C1 + ClCl → ClC1COCNC2CCCC23CCCCC13 + Cl: chlorination of a saturated carbon, -111.7